Computed conformers (gas phase, atoms numbered as in the SMILES, hydrogens last, ±0.4 kJ/mol)

C/C=C/C=C\C=C\NC(C)=O:

| conformer | shape | relative energy (kJ/mol) |
| --- | --- | --- |
| 1 | C2-C3-C4-C5 180°; C4-C5-C6-C7 180°; C6-C7-N8-C9 179°; C7-N8-C9-C10 -179° | 0.0 |
| 2 | C2-C3-C4-C5 -180°; C4-C5-C6-C7 -180°; C6-C7-N8-C9 180°; C7-N8-C9-C10 0° | 5.0 |
| 3 | C2-C3-C4-C5 180°; C4-C5-C6-C7 -179°; C6-C7-N8-C9 1°; C7-N8-C9-C10 177° | 6.8 |
| 4 | C2-C3-C4-C5 -42°; C4-C5-C6-C7 176°; C6-C7-N8-C9 179°; C7-N8-C9-C10 -178° | 12.9 |
| 5 | C2-C3-C4-C5 174°; C4-C5-C6-C7 -36°; C6-C7-N8-C9 180°; C7-N8-C9-C10 179° | 13.4 |

C/C=C/C=C/C=C\O:

| conformer | shape | relative energy (kJ/mol) |
| --- | --- | --- |
| 1 | C2-C3-C4-C5 -180°; C4-C5-C6-C7 -180°; C6-C7-O8-H18 0° | 0.0 |
| 2 | C2-C3-C4-C5 180°; C4-C5-C6-C7 180°; C6-C7-O8-H18 180° | 1.8 |
| 3 | C2-C3-C4-C5 -178°; C4-C5-C6-C7 38°; C6-C7-O8-H18 6° | 5.1 |
| 4 | C2-C3-C4-C5 -32°; C4-C5-C6-C7 178°; C6-C7-O8-H18 -1° | 13.2 |
| 5 | C2-C3-C4-C5 -28°; C4-C5-C6-C7 180°; C6-C7-O8-H18 -180° | 15.2 |

C/C=C/C=C\C=C\O:

| conformer | shape | relative energy (kJ/mol) |
| --- | --- | --- |
| 1 | C2-C3-C4-C5 -180°; C4-C5-C6-C7 180°; C6-C7-O8-H18 0° | 0.0 |
| 2 | C2-C3-C4-C5 180°; C4-C5-C6-C7 180°; C6-C7-O8-H18 179° | 4.1 |
| 3 | C2-C3-C4-C5 -42°; C4-C5-C6-C7 176°; C6-C7-O8-H18 -1° | 12.9 |
| 4 | C2-C3-C4-C5 174°; C4-C5-C6-C7 -41°; C6-C7-O8-H18 -2° | 12.9 |